## Cl2 on small clusters, the lowest of 8 relaxations from just above the surface (machine-learned potential, ±3 kJ/mol), computed

| on | energy gained (kJ/mol) | outcome |
| --- | --- | --- |
| a flake of graphene (C54H18) | 21 | stays whole |
| block of (CaO)36 | 98 | stays whole |
| block of (NaCl)36 | 19 | stays whole |
| block of (MgO)36 | 32 | stays whole |
| block of (LiF)36 | 17 | stays whole |


## HCN on small clusters, the lowest of 8 relaxations from just above the surface (±0.6 kcal/mol)

{"on": "block of (MgO)36", "energy gained (kcal/mol)": "7.6", "outcome": "stays whole"}
{"on": "block of (CaO)36", "energy gained (kcal/mol)": "27.5", "outcome": "reacts"}
{"on": "a flake of graphene (C54H18)", "energy gained (kcal/mol)": "4.1", "outcome": "stays whole"}
{"on": "block of (NaCl)36", "energy gained (kcal/mol)": "6.5", "outcome": "stays whole"}
{"on": "block of (LiF)36", "energy gained (kcal/mol)": "5.5", "outcome": "stays whole"}


## HCl on small clusters, the lowest of 8 relaxations from just above the surface (machine-learned potential, ±3 kJ/mol)

| on | energy gained (kJ/mol) | outcome |
| --- | --- | --- |
| block of (MgO)36 | 178 | reacts |
| block of (NaCl)36 | 23 | stays whole |
| block of (CaO)36 | 206 | reacts |
| a flake of graphene (C54H18) | 16 | stays whole |
| block of (LiF)36 | 19 | stays whole |


## Small molecules on a block of (MgO)36, the lowest of 8 relaxations from just above the surface (from a machine-learned potential, ±0.6 kcal/mol)

molecule,energy gained (kcal/mol),outcome
HCl,42.7,reacts
SO2,28.8,reacts
N2,2.6,stays whole
CH4,2.6,stays whole
CO2,8.0,stays whole
NH3,13.1,stays whole
C2H6,3.6,stays whole
HCN,7.6,stays whole
C2H4,4.6,stays whole
H2O,10.7,stays whole
HF,25.4,reacts
CH3OH,13.5,stays whole
H2S,14.0,stays whole
Br2,11.2,stays whole
C6H6,8.6,stays whole
He,0.2,stays whole
C2H2,4.5,stays whole
Cl2,7.7,stays whole
Ne,0.5,stays whole
Ar,1.4,stays whole
H2,1.2,stays whole
CO,5.5,stays whole